Electron affinities of radicals, calculated (isolated molecules, 298.15 K, ±0.4 kcal/mol)

| radical | anion | electron affinity (kcal/mol) |
| --- | --- | --- |
| [CH2]C(=O)NCC#N | [CH2-]C(=O)NCC#N | 47.3 |
| CC(=O)[N]CC#N | CC(=O)[N-]CC#N | 78.2 |
| CC(=O)N[CH]C#N | CC(=O)N[CH-]C#N | 39.4 |